Relaxed molecules, calculated positions (Å). Atoms in the order of the SMILES, hydrogens last

C=CO[C@@H](/C=C\C1CCC1)C(=O)O

| atom | x (Å) | y (Å) | z (Å) |
| --- | --- | --- | --- |
| C1 | 0.967 | -0.143 | 3.754 |
| C2 | 1.902 | -0.833 | 3.105 |
| O3 | 1.892 | -1.221 | 1.794 |
| C4 | 0.816 | -0.727 | 1.006 |
| C5 | 1.195 | -0.944 | -0.431 |
| C6 | 0.664 | -0.286 | -1.463 |
| C7 | -0.387 | 0.760 | -1.409 |
| C8 | -1.768 | 0.432 | -2.041 |
| C9 | -1.833 | 1.892 | -2.539 |
| C10 | -0.298 | 1.956 | -2.387 |
| C11 | -0.484 | -1.476 | 1.312 |
| O12 | -1.565 | -0.993 | 1.131 |
| O13 | -0.325 | -2.736 | 1.739 |
| H14 | 1.136 | 0.082 | 4.794 |
| H15 | 0.046 | 0.197 | 3.306 |
| H16 | 2.806 | -1.179 | 3.584 |
| H17 | 0.643 | 0.328 | 1.222 |
| H18 | 1.932 | -1.721 | -0.591 |
| H19 | 1.007 | -0.555 | -2.458 |
| H20 | -0.550 | 1.115 | -0.391 |
| H21 | -2.539 | 0.067 | -1.368 |
| H22 | -1.650 | -0.263 | -2.874 |
| H23 | -2.255 | 2.077 | -3.523 |
| H24 | -2.329 | 2.532 | -1.811 |
| H25 | 0.155 | 2.877 | -2.025 |
| H26 | 0.198 | 1.652 | -3.310 |
| H27 | 0.619 | -2.889 | 1.875 |

Nc1ccc(C(=C=O)CCO)cc1

| atom | x (Å) | y (Å) | z (Å) |
| --- | --- | --- | --- |
| N1 | -0.576 | 0.359 | -4.074 |
| C2 | -0.321 | 0.043 | -2.737 |
| C3 | -1.042 | -0.966 | -2.094 |
| C4 | -0.842 | -1.232 | -0.750 |
| C5 | 0.092 | -0.512 | 0.005 |
| C6 | 0.328 | -0.808 | 1.432 |
| C7 | -0.087 | -1.956 | 1.936 |
| O8 | -0.445 | -2.970 | 2.381 |
| C9 | 1.034 | 0.155 | 2.362 |
| C10 | 0.205 | 1.407 | 2.620 |
| O11 | -1.011 | 1.107 | 3.276 |
| C12 | 0.805 | 0.497 | -0.644 |
| C13 | 0.600 | 0.773 | -1.991 |
| H14 | 0.190 | 0.811 | -4.543 |
| H15 | -0.928 | -0.412 | -4.618 |
| H16 | -1.775 | -1.537 | -2.649 |
| H17 | -1.428 | -2.012 | -0.280 |
| H18 | 2.003 | 0.432 | 1.940 |
| H19 | 1.229 | -0.333 | 3.317 |
| H20 | 0.749 | 2.077 | 3.282 |
| H21 | 0.017 | 1.936 | 1.681 |
| H22 | -1.494 | 0.494 | 2.716 |
| H23 | 1.535 | 1.081 | -0.102 |
| H24 | 1.162 | 1.568 | -2.463 |

COCCO/C=C/c1ccncc1

| atom | x (Å) | y (Å) | z (Å) |
| --- | --- | --- | --- |
| C1 | -4.187 | -3.295 | 0.573 |
| O2 | -3.349 | -2.213 | 0.236 |
| C3 | -2.029 | -2.425 | 0.671 |
| C4 | -1.242 | -1.199 | 0.281 |
| O5 | 0.093 | -1.410 | 0.714 |
| C6 | 0.973 | -0.426 | 0.441 |
| C7 | 0.723 | 0.737 | -0.176 |
| C8 | 1.746 | 1.752 | -0.429 |
| C9 | 1.358 | 3.044 | -0.786 |
| C10 | 2.324 | 4.014 | -1.022 |
| N11 | 3.637 | 3.795 | -0.935 |
| C12 | 4.006 | 2.554 | -0.601 |
| C13 | 3.122 | 1.518 | -0.345 |
| H14 | -4.226 | -3.440 | 1.657 |
| H15 | -3.841 | -4.222 | 0.106 |
| H16 | -5.182 | -3.059 | 0.207 |
| H17 | -1.992 | -2.564 | 1.758 |
| H18 | -1.598 | -3.315 | 0.200 |
| H19 | -1.270 | -1.058 | -0.801 |
| H20 | -1.661 | -0.313 | 0.763 |
| H21 | 1.956 | -0.689 | 0.802 |
| H22 | -0.281 | 0.984 | -0.491 |
| H23 | 0.310 | 3.294 | -0.876 |
| H24 | 2.027 | 5.018 | -1.296 |
| H25 | 5.073 | 2.378 | -0.543 |
| H26 | 3.513 | 0.539 | -0.106 |